## Conformers, computed (isolated molecules, atoms numbered as in the SMILES, hydrogens last, machine-learned potential, ±0.1 kcal/mol)

### C/N=C(\CCCl)COC

conformer: shape, relative energy (kcal/mol)
1: N2-C3-C4-C5 -126°; C3-C4-C5-Cl6 61°; N2-C3-C7-O8 -141°; C3-C7-O8-C9 -179°, 0.00
2: N2-C3-C4-C5 -128°; C3-C4-C5-Cl6 61°; N2-C3-C7-O8 -138°; C3-C7-O8-C9 73°, 0.01
3: N2-C3-C4-C5 -113°; C3-C4-C5-Cl6 64°; N2-C3-C7-O8 110°; C3-C7-O8-C9 -74°, 0.71
4: N2-C3-C4-C5 -94°; C3-C4-C5-Cl6 179°; N2-C3-C7-O8 -132°; C3-C7-O8-C9 67°, 0.88
5: N2-C3-C4-C5 -112°; C3-C4-C5-Cl6 -180°; N2-C3-C7-O8 -147°; C3-C7-O8-C9 -179°, 1.09

### C/N=C(/CCCl)Oc1ccccc1

1: N2-C3-C4-C5 -2°; C3-C4-C5-Cl6 180°; N2-C3-O7-C8 -176°; C3-O7-C8-C9 86°, 0.00
2: N2-C3-C4-C5 -1°; C3-C4-C5-Cl6 -180°; N2-C3-O7-C8 -66°; C3-O7-C8-C9 166°, 0.62
3: N2-C3-C4-C5 -121°; C3-C4-C5-Cl6 69°; N2-C3-O7-C8 55°; C3-O7-C8-C9 28°, 0.82
4: N2-C3-C4-C5 -112°; C3-C4-C5-Cl6 179°; N2-C3-O7-C8 -142°; C3-O7-C8-C9 -137°, 1.05

### C/N=C(\CCCl)Oc1ccccc1

1: N2-C3-C4-C5 -121°; C3-C4-C5-Cl6 61°; N2-C3-O7-C8 8°; C3-O7-C8-C9 -112°, 0.00
2: N2-C3-C4-C5 -93°; C3-C4-C5-Cl6 -179°; N2-C3-O7-C8 2°; C3-O7-C8-C9 -95°, 0.67
3: N2-C3-C4-C5 -71°; C3-C4-C5-Cl6 -59°; N2-C3-O7-C8 5°; C3-O7-C8-C9 82°, 1.34
4: N2-C3-C4-C5 -119°; C3-C4-C5-Cl6 64°; N2-C3-O7-C8 -126°; C3-O7-C8-C9 -145°, 4.32
5: N2-C3-C4-C5 -75°; C3-C4-C5-Cl6 -66°; N2-C3-O7-C8 -136°; C3-O7-C8-C9 42°, 5.63

### C/N=C(/CCCl)P(C)C

1: N2-C3-C4-C5 -3°; C3-C4-C5-Cl6 180°; N2-C3-P7-C8 -178°, 0.00
2: N2-C3-C4-C5 -62°; C3-C4-C5-Cl6 -67°; N2-C3-P7-C8 171°, 0.56
3: N2-C3-C4-C5 20°; C3-C4-C5-Cl6 72°; N2-C3-P7-C8 157°, 1.36
4: N2-C3-C4-C5 -95°; C3-C4-C5-Cl6 -176°; N2-C3-P7-C8 -69°, 1.42

### C/N=C(\CCCl)P(C)C

1: N2-C3-C4-C5 -90°; C3-C4-C5-Cl6 -180°; N2-C3-P7-C8 -111°, 0.00
2: N2-C3-C4-C5 120°; C3-C4-C5-Cl6 -65°; N2-C3-P7-C8 -72°, 1.03
3: N2-C3-C4-C5 -118°; C3-C4-C5-Cl6 63°; N2-C3-P7-C8 -47°, 1.24

### C/N=C(\CCCl)SC

1: N2-C3-C4-C5 -90°; C3-C4-C5-Cl6 178°; N2-C3-S7-C8 3°, 0.00
2: N2-C3-C4-C5 -110°; C3-C4-C5-Cl6 63°; N2-C3-S7-C8 4°, 0.20
3: N2-C3-C4-C5 -108°; C3-C4-C5-Cl6 64°; N2-C3-S7-C8 5°, 0.26
4: N2-C3-C4-C5 -69°; C3-C4-C5-Cl6 -64°; N2-C3-S7-C8 1°, 1.07